Calculated positions (Å) and forces (eV/Å, ±0.009), distorted molecules. Atoms in the order of the SMILES, hydrogens last

CP(C)C/C(=N/O)c1ccc(F)cc1

Energy above the relaxed shape: 9.035 eV

atom x y z Fx Fy Fz
C1 -0.393 2.048 -2.584 -2.976 -1.131 1.610
P2 0.832 0.778 -2.024 -1.070 -2.126 0.337
C3 1.101 -0.159 -3.595 -2.103 -0.710 -0.783
C4 -0.441 -0.652 -1.369 6.183 3.722 7.522
C5 -0.951 0.014 0.108 2.476 -1.590 -1.158
N6 -2.045 0.663 0.102 3.930 -5.146 -12.920
O7 -2.380 1.071 1.136 -7.487 6.770 13.004
C8 -0.201 -0.300 1.540 3.024 3.188 -11.391
C9 1.224 -0.342 1.454 -0.440 3.763 -1.617
C10 1.921 -0.523 2.600 4.322 -0.581 -1.723
C11 1.445 -1.207 3.674 -11.299 1.949 -7.596
F12 1.984 -1.330 4.722 4.683 -1.442 8.018
C13 -0.094 -1.296 3.604 3.409 0.857 -5.154
C14 -1.005 -0.932 2.232 -0.456 -5.062 12.274
H15 -1.290 1.397 -3.117 2.216 2.209 0.654
H16 0.034 2.967 -3.061 -0.552 -1.165 0.030
H17 -0.920 2.381 -1.562 1.162 -0.522 -2.169
H18 1.592 0.605 -4.279 -0.214 -1.815 0.293
H19 -0.001 -0.414 -3.958 2.119 0.891 0.205
H20 1.474 -1.248 -3.434 0.349 2.297 -0.382
H21 0.113 -1.562 -1.040 -0.471 0.625 -0.859
H22 -1.258 -0.723 -1.859 -5.248 -0.821 -3.840
H23 -3.325 1.478 1.073 2.495 -0.895 0.103
H24 1.730 0.304 0.553 -1.326 -1.994 2.277
H25 3.010 -0.345 2.486 -0.543 -0.013 0.497
H26 -0.426 -1.592 4.487 -2.356 -1.546 3.632
H27 -2.058 -1.063 2.440 0.174 0.285 -0.863

CS(=O)(=O)[C@@H]1CN([N+](=O)[O-])CCO1

Energy above the relaxed shape: 5.140 eV

atom x y z Fx Fy Fz
C1 -1.568 -0.500 2.999 -9.498 -2.587 -5.226
S2 -1.836 0.452 1.491 -1.591 -4.672 -5.972
O3 -2.799 -0.251 0.584 1.828 0.785 2.682
O4 -2.025 1.821 1.563 -0.520 3.738 2.005
C5 -0.267 0.339 0.596 3.511 -2.746 0.839
C6 -0.151 0.744 -0.841 -6.379 3.033 -0.115
N7 1.067 0.468 -1.566 -3.478 3.417 3.832
N8 1.206 1.242 -2.603 0.421 0.381 -6.737
O9 0.360 2.177 -2.899 2.955 -2.387 1.471
O10 2.107 0.783 -3.445 -2.138 1.977 2.272
C11 1.352 -0.866 -1.545 8.531 1.603 4.828
C12 1.423 -1.302 -0.072 -1.518 -2.731 1.612
O13 0.105 -1.070 0.709 1.545 -0.297 -1.508
H14 -0.949 0.005 3.410 7.856 5.628 5.800
H15 -2.593 -0.393 3.453 1.100 -0.323 -0.143
H16 -1.341 -1.471 2.726 0.522 -1.737 -0.444
H17 0.514 0.880 1.150 -0.334 0.273 0.314
H18 -0.411 1.964 -0.728 0.839 -3.314 -1.081
H19 -1.221 0.160 -1.342 3.207 1.790 0.825
H20 0.734 -1.389 -2.018 -4.962 -4.498 -4.337
H21 2.432 -0.907 -1.869 -1.249 -0.779 -0.207
H22 1.679 -2.513 0.001 -0.991 3.287 -0.190
H23 2.146 -0.779 0.551 0.343 0.155 -0.518